**Reaction enthalpies from bond strengths (calculated, isolated molecules, 298.15 K, bond dissociation enthalpies in kcal/mol, ±0.5 kcal/mol)**

O=COC[SiH3] + O → OC[SiH3] + O=CO
Broken: C-O in O=COC[SiH3] 84.7, O-H in O 118.6
Formed: C-O in OC[SiH3] 86.5, O-H in O=CO 112.0
ΔH = 203.3 - 198.5 = 4.8 kcal/mol

CC(=O)OC(O)C(=O)CO + BrBr → CC(=O)OBr + O=C(CO)C(O)Br
Broken: O-C in CC(=O)OC(O)C(=O)CO 73.2, Br-Br in BrBr 46.0
Formed: O-Br in CC(=O)OBr 42.5, C-Br in O=C(CO)C(O)Br 52.7
ΔH = 119.2 - 95.2 = 24.0 kcal/mol